Calculated electron affinities of radicals (isolated molecules, 298.15 K, ±0.02 eV)

radical	anion	electron affinity (eV)
CC(C[NH])CCCN	CC(C[NH-])CCCN	1.088
CC(C)(C)c1ccccc1C[NH]	CC(C)(C)c1ccccc1C[NH-]	1.117
CC(CN)CCC[NH]	CC(CN)CCC[NH-]	1.135
N[C](S)C(=O)NCO	N[C-](S)C(=O)NCO	1.528
O=C[C](O)C(O)Cc1ccccc1	O=C[C-](O)C(O)Cc1ccccc1	1.905
[NH]c1ccc(C(O)C(O)CC2CO2)cc1	[NH-]c1ccc(C(O)C(O)CC2CO2)cc1	2.023
[CH2]C(=O)OC1CCCCC1C=O	[CH2-]C(=O)OC1CCCCC1C=O	2.049
C#C[CH]C(=O)NCC#C	C#C[CH-]C(=O)NCC#C	2.054
CC(=O)OC1CCCC[C]1C=O	CC(=O)OC1CCCC[C-]1C=O	2.069
NC(S)C(=O)NC[O]	NC(S)C(=O)NC[O-]	2.705
Nc1ccc(C(O)C([O])CC2CO2)cc1	Nc1ccc(C(O)C([O-])CC2CO2)cc1	2.731
NC([S])C(=O)NCO	NC([S-])C(=O)NCO	2.881
Nc1ccc(C([O])C(O)CC2CO2)cc1	Nc1ccc(C([O-])C(O)CC2CO2)cc1	2.892
[O]C(Cc1ccccc1)C(O)C=O	O=CC(O)C([O-])Cc1ccccc1	3.042
C#CC[N]C(=O)CC#C	C#CC[N-]C(=O)CC#C	3.164
[O]C(C=O)C(O)Cc1ccccc1	O=CC([O-])C(O)Cc1ccccc1	3.190
[C]#CCNC(=O)CC#C	[C-]#CCNC(=O)CC#C	3.384
NC(S)C(=O)[N]CO	NC(S)C(=O)[N-]CO	3.446
[C]#CCC(=O)NCC#C	[C-]#CCC(=O)NCC#C	3.520